## Calculated electron affinities of radicals (isolated molecules, 298.15 K, machine-learned potential, ±0.5 kcal/mol)

radical: anion | electron affinity (kcal/mol)
Cc1ccc(-c2ccc([NH])[nH]2)cc1: Cc1ccc(-c2ccc([NH-])[nH]2)cc1 | 30.7
CSC1=CC=C(N(C)C)[N]1: CSc1ccc(N(C)C)[n-]1 | 38.3
Cc1ccc(C2=CC=C(N)[N]2)cc1: Cc1ccc(-c2ccc(N)[n-]2)cc1 | 39.8
CSC1=CC=C(O)[N]1: CSc1ccc(O)[n-]1 | 40.4
CSC1=CC=C(C)[N]1: CSc1ccc(C)[n-]1 | 43.8
[CH2]S(=O)c1ccc(-c2ccc(C)cc2)[nH]1: [CH2-]S(=O)c1ccc(-c2ccc(C)cc2)[nH]1 | 51.7
Cc1ccc(C2=CC=C(S(C)=O)[N]2)cc1: Cc1ccc(-c2ccc(S(C)=O)[n-]2)cc1 | 63.8
C[Si](C)(C)C1=CC=C([SiH3])[N]1: C[Si](C)(C)c1ccc([SiH3])[n-]1 | 64.1